## Calculated heats of reaction (isolated molecules, 298.15 K, from a machine-learned potential, ±0.7 kcal/mol)

reaction: type | ΔH (kcal/mol)
C=CCC=Cc1ccccc1 + chlorine, ClCl ⇌ C=CCC=Cc1ccccc1Cl + hydrogen chloride, Cl: chlorination of the aromatic ring | -29.1
C=CCC=Cc1ccccc1 + 1,3-butadiene, C=CC=C ⇌ C=CCC1CC=CCC1c1ccccc1: Diels-Alder reaction with 1,3-butadiene | -37.6
N#CCc1c[nH]c(=O)nc1N + methane, C ⇌ acetonitrile, CC#N + Cc1c[nH]c(=O)nc1N: exchange of groups with methane | -1.1
N#CCc1c[nH]c(=O)nc1N + water, O ⇌ NC(=O)Cc1c[nH]c(=O)nc1N: addition of water to the C≡N bond | -21.5
C#CCCCCCCO ⇌ C#CCCCCC=C + water, O: loss of water | 7.8
C#CCCCCCCO + chlorine, ClCl ⇌ C#CCC(Cl)CCCCO + hydrogen chloride, Cl: chlorination of a saturated carbon | -30.7
C[Si](C)(C)C1C=CC([N+](=O)[O-])C=C1 + chlorine, ClCl ⇌ C[Si](C)(C)C1C=CC(Cl)([N+](=O)[O-])C=C1 + hydrogen chloride, Cl: chlorination of a saturated carbon | -28.2
C[Si](C)(C)C1C=CC([N+](=O)[O-])C=C1 + bromine, BrBr ⇌ C[Si](C)(C)C1C=CC([N+](=O)[O-])C(Br)C1Br: addition of bromine to the C=C bond | -24.3
C#Cc1cccc(NCC(C)C)c1 + chlorine, ClCl ⇌ C#Cc1cccc(NC(Cl)C(C)C)c1 + hydrogen chloride, Cl: chlorination of a saturated carbon | -34.1
C#Cc1cccc(NCC(C)C)c1 + chlorine, ClCl ⇌ C#Cc1cccc(NCC(C)CCl)c1 + hydrogen chloride, Cl: chlorination of a saturated carbon | -28.3
C=CCC#CCC=O + hydrogen, [H][H] ⇌ C=CCC#CCCO: hydrogenation of the C=O bond | -19.4
C=CCC#CCC=O + chlorine, ClCl ⇌ C=CCC#CC(Cl)C=O + hydrogen chloride, Cl: chlorination of a saturated carbon | -25.1
CC(=O)c1c[nH]c(N)n1 + chlorine, ClCl ⇌ CC(=O)c1nc(N)[nH]c1Cl + hydrogen chloride, Cl: chlorination of the aromatic ring | -24.7
CC(=O)c1c[nH]c(N)n1 + hydroxylamine, NO ⇌ CC(=NO)c1c[nH]c(N)n1 + water, O: oxime formation | -10.5
CC(=O)OCCCCCS + chlorine, ClCl ⇌ CC(=O)OCCCC(Cl)CS + hydrogen chloride, Cl: chlorination of a saturated carbon | -30.8
CC(=O)OCCCCCS + water, O ⇌ acetic acid, CC(=O)O + OCCCCCS: hydrolysis of the C(=O)-O bond | 5.6
Cc1ccnc([N+](=O)[O-])c1 + chlorine, ClCl ⇌ Cc1cc([N+](=O)[O-])ncc1Cl + hydrogen chloride, Cl: chlorination of the aromatic ring | -28.5
Cc1ccnc([N+](=O)[O-])c1 + chlorine, ClCl ⇌ O=[N+]([O-])c1cc(CCl)ccn1 + hydrogen chloride, Cl: chlorination of a saturated carbon | -24.9
CCCC(O)SC ⇌ CCCC(=O)SC + hydrogen, [H][H]: loss of hydrogen from the alcohol | 6.8
CCCC(O)SC + chlorine, ClCl ⇌ CSC(O)CCCCl + hydrogen chloride, Cl: chlorination of a saturated carbon | -28.8
C#CCSCC=O + water, O ⇌ C#CCSCC(O)O: hydration of the carbonyl group | -9.3
C#CCSCC=O + hydrogen peroxide, OO ⇌ C#CCSCC(=O)O + water, O: oxidation of the C(=O)-H group with hydrogen peroxide | -87.3